# Calculated bond strengths (isolated molecules, 298.15 K, ±0.5 kcal/mol)

## CSCNC(=O)CP(=O)(O)O

| bond | radicals formed | bond dissociation enthalpy (kcal/mol) |
| --- | --- | --- |
| C-S | C[S] + [CH2]NC(=O)CP(=O)(O)O | 67.8 |
| C-S | [CH3] + O=C(CP(=O)(O)O)NC[S] | 75.6 |
| C-C | CSCN[C]=O + [CH2]P(=O)(O)O | 91.3 |
| C-H | CS[CH]NC(=O)CP(=O)(O)O + [H] | 91.7 |
| C-P | [CH2]C(=O)NCSC + O=[P](O)O | 91.7 |
| C-N | [CH2]SC + [NH]C(=O)CP(=O)(O)O | 92.7 |
| C-H | [CH2]SCNC(=O)CP(=O)(O)O + [H] | 94.8 |
| C-H | CSCNC(=O)[CH]P(=O)(O)O + [H] | 97.4 |
| C-N | CSC[NH] + O=[C]CP(=O)(O)O | 101.8 |
| N-H | CSC[N]C(=O)CP(=O)(O)O + [H] | 109.6 |
| O-H | CSCNC(=O)CP([O])(=O)O + [H] | 114.3 |
| O-P | CSCNC(=O)C[P](=O)O + [OH] | 121.0 |

## CSCNC(=O)CSC

| bond | radicals formed | bond dissociation enthalpy (kcal/mol) |
| --- | --- | --- |
| C-S | C[S] + [CH2]NC(=O)CSC | 67.6 |
| C-S | [CH2]C(=O)NCSC + C[S] | 71.2 |
| C-S | [CH3] + CSCC(=O)NC[S] | 74.9 |
| C-S | CSCNC(=O)C[S] + [CH3] | 75.1 |
| C-C | CSCN[C]=O + [CH2]SC | 82.0 |
| C-H | CS[CH]C(=O)NCSC + [H] | 89.4 |
| C-N | [CH2]SC + CSCC([NH])=O | 91.1 |
| C-H | CS[CH]NC(=O)CSC + [H] | 91.9 |
| C-H | [CH2]SCNC(=O)CSC + [H] | 93.8 |
| C-H | [CH2]SCC(=O)NCSC + [H] | 95.0 |
| C-N | CSC[NH] + CSC[C]=O | 99.0 |
| N-H | CSC[N]C(=O)CSC + [H] | 108.6 |

## CSCNC(=O)C[N+](=O)[O-]

| bond | radicals formed | bond dissociation enthalpy (kcal/mol) |
| --- | --- | --- |
| C-N | [CH2]C(=O)NCSC + O=[N+][O-] | 54.6 |
| C-S | C[S] + [CH2]NC(=O)C[N+](=O)[O-] | 67.2 |
| C-S | [CH3] + O=C(C[N+](=O)[O-])NC[S] | 75.1 |
| C-C | CSCN[C]=O + [CH2][N+](=O)[O-] | 85.2 |
| C-H | CS[CH]NC(=O)C[N+](=O)[O-] + [H] | 91.5 |
| C-N | [CH2]SC + [NH]C(=O)C[N+](=O)[O-] | 91.9 |
| C-H | [CH2]SCNC(=O)C[N+](=O)[O-] + [H] | 94.5 |
| C-H | CSCNC(=O)[CH][N+](=O)[O-] + [H] | 96.0 |
| C-N | CSC[NH] + O=[C]C[N+](=O)[O-] | 99.8 |
| N-H | CSC[N]C(=O)C[N+](=O)[O-] + [H] | 108.0 |

## CSCNC(=O)Cc1ccccc1

| bond | radicals formed | bond dissociation enthalpy (kcal/mol) |
| --- | --- | --- |
| C-S | C[S] + [CH2]NC(=O)Cc1ccccc1 | 67.5 |
| C-S | [CH3] + O=C(Cc1ccccc1)NC[S] | 75.2 |
| C-C | CSCN[C]=O + [CH2]c1ccccc1 | 76.8 |
| C-H | CSCNC(=O)[CH]c1ccccc1 + [H] | 89.0 |
| C-N | [CH2]SC + [NH]C(=O)Cc1ccccc1 | 90.5 |
| C-H | CS[CH]NC(=O)Cc1ccccc1 + [H] | 91.4 |
| C-H | [CH2]SCNC(=O)Cc1ccccc1 + [H] | 94.3 |
| C-N | CSC[NH] + O=[C]Cc1ccccc1 | 98.5 |
| C-C | [CH2]C(=O)NCSC + [c]1ccccc1 | 100.2 |
| N-H | CSC[N]C(=O)Cc1ccccc1 + [H] | 107.0 |
| C-H | CSCNC(=O)Cc1c[c]ccc1 + [H] | 112.8 |
| C-H | CSCNC(=O)Cc1[c]cccc1 + [H] | 112.8 |
| C-H | CSCNC(=O)Cc1cc[c]cc1 + [H] | 113.1 |

## CSCNC(C)=O

| bond | radicals formed | bond dissociation enthalpy (kcal/mol) |
| --- | --- | --- |
| C-S | C[S] + [CH2]NC(C)=O | 67.5 |
| C-S | [CH3] + CC(=O)NC[S] | 75.2 |
| C-C | CSCN[C]=O + [CH3] | 88.5 |
| C-N | [CH2]SC + CC([NH])=O | 88.8 |
| C-H | CS[CH]NC(C)=O + [H] | 91.6 |
| C-H | [CH2]SCNC(C)=O + [H] | 94.4 |
| C-N | CSC[NH] + C[C]=O | 96.4 |
| C-H | [CH2]C(=O)NCSC + [H] | 98.4 |
| N-H | CSC[N]C(C)=O + [H] | 107.3 |

## C[Si](C)(C)CC(=O)NCC#N

| bond | radicals formed | bond dissociation enthalpy (kcal/mol) |
| --- | --- | --- |
| C-H | C[Si](C)(C)CC(=O)N[CH]C#N + [H] | 84.8 |
| C-N | C[Si](C)(C)CC([NH])=O + [CH2]C#N | 85.2 |
| C-C | [CH2][Si](C)(C)C + N#CCN[C]=O | 91.0 |
| C-Si | C[Si](C)C + [CH2]C(=O)NCC#N | 91.4 |
| C-Si | [CH3] + C[Si](C)CC(=O)NCC#N | 93.0 |
| C-N | C[Si](C)(C)C[C]=O + N#CC[NH] | 96.7 |
| C-H | C[Si](C)(C)[CH]C(=O)NCC#N + [H] | 97.0 |
| C-H | [CH2][Si](C)(C)CC(=O)NCC#N + [H] | 101.3 |
| N-H | C[Si](C)(C)CC(=O)[N]CC#N + [H] | 108.3 |
| C-C | [CH2]NC(=O)C[Si](C)(C)C + [C]#N | 111.1 |

## C[Si](C)(C)CC(=O)NCC1CO1

| bond | radicals formed | bond dissociation enthalpy (kcal/mol) |
| --- | --- | --- |
| C-C | [CH2][Si](C)(C)C + O=[C]NCC1CO1 | 89.0 |
| C-Si | C[Si](C)C + [CH2]C(=O)NCC1CO1 | 90.4 |
| C-H | C[Si](C)(C)CC(=O)N[CH]C1CO1 + [H] | 90.4 |
| C-C | [CH2]NC(=O)C[Si](C)(C)C + [CH]1CO1 | 90.7 |
| C-Si | [CH3] + C[Si](C)CC(=O)NCC1CO1 | 92.8 |
| C-N | C[Si](C)(C)CC([NH])=O + [CH2]C1CO1 | 93.7 |
| C-H | C[Si](C)(C)[CH]C(=O)NCC1CO1 + [H] | 96.1 |
| C-N | C[Si](C)(C)C[C]=O + [NH]CC1CO1 | 97.1 |
| C-H | [CH2][Si](C)(C)CC(=O)NCC1CO1 + [H] | 101.3 |
| C-H | C[Si](C)(C)CC(=O)NC[C]1CO1 + [H] | 103.4 |
| C-H | C[Si](C)(C)CC(=O)NCC1[CH]O1 + [H] | 104.1 |
| N-H | C[Si](C)(C)CC(=O)[N]CC1CO1 + [H] | 108.6 |

## C[Si](C)(C)CNC(=O)CBr

| bond | radicals formed | bond dissociation enthalpy (kcal/mol) |
| --- | --- | --- |
| C-Br | [CH2]C(=O)NC[Si](C)(C)C + [Br] | 67.0 |
| C-Si | C[Si](C)C + [CH2]NC(=O)CBr | 82.9 |
| C-C | C[Si](C)(C)CN[C]=O + [CH2]Br | 87.2 |
| C-H | C[Si](C)(C)[CH]NC(=O)CBr + [H] | 89.0 |
| C-Si | [CH3] + C[Si](C)CNC(=O)CBr | 92.9 |
| C-N | [CH2][Si](C)(C)C + [NH]C(=O)CBr | 94.6 |
| C-H | C[Si](C)(C)CNC(=O)[CH]Br + [H] | 94.6 |
| C-N | C[Si](C)(C)C[NH] + O=[C]CBr | 94.7 |
| C-H | [CH2][Si](C)(C)CNC(=O)CBr + [H] | 101.1 |
| N-H | C[Si](C)(C)C[N]C(=O)CBr + [H] | 102.2 |